## Conformers (calculated, gas phase, atoms numbered as in the SMILES, hydrogens last, ±0.1 kcal/mol)

### O=C(Nc1nccnn1)[C@@]12CC[C@@H](OC(F)(F)F)[C@H]1CNC2

conformer: shape, energy above the lowest (kcal/mol)
1: O1-C2-N3-C4 -6°; C2-N3-C4-N5 -21°; O1-C2-C10-C11 2°; C12-C13-O14-C15 -142°; C13-O14-C15-F16 -175°; hydrogen bond N3-H···N21 1.92 Å, 0.00
2: O1-C2-N3-C4 -6°; C2-N3-C4-N5 -1°; O1-C2-C10-C11 -1°; C12-C13-O14-C15 -142°; C13-O14-C15-F16 -175°; hydrogen bond N3-H···N21 1.90 Å, 0.02
3: O1-C2-N3-C4 -4°; C2-N3-C4-N5 -173°; O1-C2-C10-C11 -3°; C12-C13-O14-C15 -142°; C13-O14-C15-F16 -54°; hydrogen bond N3-H···N21 1.90 Å, 1.43
4: O1-C2-N3-C4 -7°; C2-N3-C4-N5 0°; O1-C2-C10-C11 1°; C12-C13-O14-C15 -93°; C13-O14-C15-F16 56°; hydrogen bond N3-H···N21 2.22 Å, 4.07
5: O1-C2-N3-C4 -165°; C2-N3-C4-N5 -3°; O1-C2-C10-C11 -121°; C12-C13-O14-C15 -149°; C13-O14-C15-F16 -176°, 4.85

### O=C(Nc1nccnn1)[C@@]12CC[C@H](OC(F)(F)F)[C@@H]1CNC2

1: O1-C2-N3-C4 0°; C2-N3-C4-N5 -7°; O1-C2-C10-C11 -6°; C12-C13-O14-C15 157°; C13-O14-C15-F16 58°; hydrogen bond N3-H···N21 2.04 Å, 0.00
2: O1-C2-N3-C4 -1°; C2-N3-C4-N5 3°; O1-C2-C10-C11 -8°; C12-C13-O14-C15 92°; C13-O14-C15-F16 63°; hydrogen bond N3-H···N21 2.05 Å, 0.49
3: O1-C2-N3-C4 0°; C2-N3-C4-N5 1°; O1-C2-C10-C11 -11°; C12-C13-O14-C15 107°; C13-O14-C15-F16 -57°; hydrogen bond N3-H···N21 1.95 Å, 0.89
4: O1-C2-N3-C4 0°; C2-N3-C4-N5 -179°; O1-C2-C10-C11 -11°; C12-C13-O14-C15 112°; C13-O14-C15-F16 -177°; hydrogen bond N3-H···N21 1.96 Å, 2.11
5: O1-C2-N3-C4 0°; C2-N3-C4-N5 -174°; O1-C2-C10-C11 -12°; C12-C13-O14-C15 71°; C13-O14-C15-F16 -80°; hydrogen bond N3-H···N21 1.95 Å, 2.86

### O=C(Nc1nccnn1)[C@@]12CC[C@H](OC(F)(F)F)[C@H]1CNC2

1: O1-C2-N3-C4 -1°; C2-N3-C4-N5 29°; O1-C2-C10-C11 -20°; C12-C13-O14-C15 88°; C13-O14-C15-F16 -56°; hydrogen bond N3-H···N21 1.92 Å, 0.00
2: O1-C2-N3-C4 1°; C2-N3-C4-N5 -154°; O1-C2-C10-C11 -20°; C12-C13-O14-C15 154°; C13-O14-C15-F16 57°; hydrogen bond N3-H···N21 1.92 Å, 0.74
3: O1-C2-N3-C4 1°; C2-N3-C4-N5 -152°; O1-C2-C10-C11 -21°; C12-C13-O14-C15 90°; C13-O14-C15-F16 66°; hydrogen bond N3-H···N21 1.93 Å, 1.22
4: O1-C2-N3-C4 -1°; C2-N3-C4-N5 30°; O1-C2-C10-C11 -19°; C12-C13-O14-C15 -85°; C13-O14-C15-F16 50°; hydrogen bond N3-H···N21 1.91 Å, 2.42

### OB(O)CSC[C@@H]1CO1

1: H10-O1-B2-O3 177°; O1-B2-O3-H11 2°; O1-B2-C4-S5 29°; B2-C4-S5-C6 63°; C4-S5-C6-C7 66°, 0.00
2: H10-O1-B2-O3 179°; O1-B2-O3-H11 179°; O1-B2-C4-S5 25°; B2-C4-S5-C6 64°; C4-S5-C6-C7 65°, 2.64
3: H10-O1-B2-O3 0°; O1-B2-O3-H11 -179°; O1-B2-C4-S5 14°; B2-C4-S5-C6 179°; C4-S5-C6-C7 -65°, 3.33
4: H10-O1-B2-O3 0°; O1-B2-O3-H11 1°; O1-B2-C4-S5 -174°; B2-C4-S5-C6 180°; C4-S5-C6-C7 174°, 7.97

18
OB(O)CSC[C@@H]1CO1 conformer 1, 0.00 kcal/mol
O 0.694 2.201 -1.323
B -0.155 1.890 -0.308
O -0.016 2.514 0.892
C -1.314 0.828 -0.477
S -0.923 -0.455 -1.694
C 0.508 -1.224 -0.901
C 0.153 -1.909 0.384
C 0.347 -1.245 1.671
O 1.259 -2.251 1.220
H 0.515 1.654 -2.096
H 0.691 3.164 0.878
H -1.621 0.384 0.467
H -2.193 1.334 -0.885
H 1.294 -0.488 -0.725
H 0.882 -1.950 -1.623
H -0.608 -2.678 0.312
H 0.749 -0.238 1.691
H -0.262 -1.530 2.519

18
OB(O)CSC[C@@H]1CO1 conformer 2, 2.64 kcal/mol
O -2.369 -0.687 -1.067
B -1.660 -1.095 0.011
O -2.306 -1.058 1.209
C -0.161 -1.606 -0.129
S 0.692 -0.954 -1.589
C 0.701 0.812 -1.206
C 1.524 1.135 0.006
C 0.895 1.395 1.300
O 1.386 2.469 0.495
H -1.827 -0.730 -1.862
H -1.768 -1.367 1.937
H 0.442 -1.435 0.763
H -0.175 -2.689 -0.287
H -0.316 1.188 -1.080
H 1.132 1.290 -2.086
H 2.543 0.766 -0.008
H -0.185 1.346 1.381
H 1.452 1.219 2.212

18
OB(O)CSC[C@@H]1CO1 conformer 3, 3.33 kcal/mol
O -0.034 2.701 2.338
B -0.929 2.033 1.571
O -2.261 2.259 1.791
C -0.433 1.044 0.446
S 1.321 0.653 0.603
C 1.511 -0.495 -0.778
C 0.731 -1.766 -0.618
C 0.295 -2.540 -1.780
O -0.633 -1.729 -1.054
H -0.464 3.273 2.978
H -2.834 1.741 1.227
H -1.018 0.124 0.466
H -0.611 1.506 -0.531
H 2.577 -0.723 -0.812
H 1.233 -0.009 -1.714
H 0.873 -2.287 0.322
H 0.534 -2.178 -2.772
H 0.141 -3.607 -1.685

18
OB(O)CSC[C@@H]1CO1 conformer 4, 7.97 kcal/mol
O 0.399 -2.865 -2.872
B 0.014 -2.503 -1.611
O -0.439 -3.372 -0.667
C 0.103 -0.968 -1.269
S -0.264 -0.610 0.457
C -0.045 1.185 0.402
C -0.432 1.789 1.716
C 0.210 3.009 2.201
O 0.550 1.734 2.751
H 0.329 -3.800 -3.068
H -0.472 -4.292 -0.930
H 1.104 -0.608 -1.517
H -0.595 -0.428 -1.915
H -0.680 1.592 -0.388
H 0.996 1.428 0.182
H -1.438 1.571 2.057
H 0.987 3.468 1.602
H -0.328 3.668 2.870

### CP(C)C[SiH2][SiH3]

1: C1-P2-C4-Si5 70°; P2-C4-Si5-Si6 46°, 0.00
2: C1-P2-C4-Si5 77°; P2-C4-Si5-Si6 -179°, 0.45
3: C1-P2-C4-Si5 -176°; P2-C4-Si5-Si6 72°, 0.83
4: C1-P2-C4-Si5 -51°; P2-C4-Si5-Si6 180°, 1.61
5: C1-P2-C4-Si5 38°; P2-C4-Si5-Si6 -88°, 1.95

19
CP(C)C[SiH2][SiH3] conformer 1, 0.00 kcal/mol
C -0.449 1.743 0.870
P -0.858 0.578 -0.489
C -0.918 1.776 -1.879
C 0.801 -0.162 -0.784
Si 1.357 -1.288 0.613
Si -0.360 -2.734 1.246
H -1.284 2.429 1.009
H -0.305 1.199 1.803
H 0.452 2.320 0.653
H -1.005 1.236 -2.822
H -0.025 2.403 -1.909
H -1.797 2.412 -1.773
H 0.722 -0.780 -1.683
H 1.552 0.611 -0.975
H 2.532 -2.076 0.175
H 1.774 -0.482 1.783
H -1.373 -2.038 2.066
H -1.017 -3.301 0.050
H 0.201 -3.845 2.047

19
CP(C)C[SiH2][SiH3] conformer 2, 0.45 kcal/mol
C 1.121 -1.321 -1.608
P 1.491 0.309 -0.848
C 1.104 1.378 -2.291
C -0.054 0.549 0.129
Si -0.117 -0.472 1.703
Si -2.121 -0.116 2.834
H 1.882 -1.546 -2.354
H 1.150 -2.104 -0.852
H 0.141 -1.327 -2.089
H 1.116 2.423 -1.985
H 0.127 1.141 -2.717
H 1.868 1.243 -3.057
H -0.093 1.602 0.423
H -0.935 0.350 -0.490
H 0.007 -1.913 1.385
H 1.018 -0.103 2.576
H -2.154 -0.864 4.108
H -2.289 1.323 3.129
H -3.265 -0.552 2.004

19
CP(C)C[SiH2][SiH3] conformer 3, 0.83 kcal/mol
C -0.054 1.739 2.284
P 0.543 0.218 1.442
C -1.081 -0.610 1.210
C 0.802 0.909 -0.246
Si 1.325 -0.322 -1.565
Si -0.359 -1.788 -2.242
H -0.387 1.490 3.291
H -0.879 2.202 1.740
H 0.763 2.454 2.366
H -0.958 -1.552 0.679
H -1.787 0.021 0.666
H -1.498 -0.838 2.190
H -0.086 1.456 -0.578
H 1.619 1.634 -0.166
H 1.750 0.432 -2.767
H 2.485 -1.105 -1.087
H -0.558 -2.887 -1.274
H 0.000 -2.383 -3.547
H -1.643 -1.069 -2.394

19
CP(C)C[SiH2][SiH3] conformer 4, 1.61 kcal/mol
C 0.804 1.175 -2.057
P -0.016 1.917 -0.590
C -1.761 1.491 -0.976
C 0.377 0.663 0.715
Si 0.051 -1.168 0.448
Si 0.707 -2.347 2.346
H 0.625 1.816 -2.920
H 0.442 0.172 -2.282
H 1.880 1.133 -1.891
H -2.377 1.646 -0.090
H -1.882 0.463 -1.316
H -2.122 2.164 -1.754
H 1.437 0.789 0.954
H -0.160 0.979 1.615
H -1.385 -1.422 0.192
H 0.807 -1.678 -0.717
H 2.144 -2.117 2.608
H 0.483 -3.800 2.191
H -0.055 -1.877 3.524

### C=CCC(=O)/C=C/CCN

1: C1-C2-C3-C4 121°; C2-C3-C4-O5 94°; C3-C4-C6-C7 -3°; C6-C7-C8-C9 -115°; C7-C8-C9-N10 63°, 0.00
2: C1-C2-C3-C4 113°; C2-C3-C4-O5 103°; C3-C4-C6-C7 174°; C6-C7-C8-C9 105°; C7-C8-C9-N10 -67°, 0.11
3: C1-C2-C3-C4 125°; C2-C3-C4-O5 94°; C3-C4-C6-C7 3°; C6-C7-C8-C9 114°; C7-C8-C9-N10 -67°, 0.36
4: C1-C2-C3-C4 116°; C2-C3-C4-O5 109°; C3-C4-C6-C7 178°; C6-C7-C8-C9 -117°; C7-C8-C9-N10 64°, 0.43
5: C1-C2-C3-C4 127°; C2-C3-C4-O5 8°; C3-C4-C6-C7 -1°; C6-C7-C8-C9 116°; C7-C8-C9-N10 179°, 0.84